Calculated bond dissociation enthalpy by substituent (gas phase, 298.15 K, machine-learned potential, ±3 kJ/mol)

{"substituent": "amino", "molecule": "CC(=O)Oc1cccc(C(=O)NCN)c1", "product": "CC(=O)Oc1cc[c]c(C(=O)NCN)c1 + [H]", "bond_dissociation_enthalpy_kj_per_mol": 469}
{"substituent": "methylsulfonyl", "molecule": "CC(=O)Oc1cccc(C(=O)NCS(C)(=O)=O)c1", "product": "CC(=O)Oc1cc[c]c(C(=O)NCS(C)(=O)=O)c1 + [H]", "bond_dissociation_enthalpy_kj_per_mol": 469}
{"substituent": "bromo", "molecule": "CC(=O)Oc1cccc(C(=O)NCBr)c1", "product": "CC(=O)Oc1cc[c]c(C(=O)NCBr)c1 + [H]", "bond_dissociation_enthalpy_kj_per_mol": 468}
{"substituent": "chloro", "molecule": "CC(=O)Oc1cccc(C(=O)NCCl)c1", "product": "CC(=O)Oc1cc[c]c(C(=O)NCCl)c1 + [H]", "bond_dissociation_enthalpy_kj_per_mol": 468}
{"substituent": "vinyl", "molecule": "C=CCNC(=O)c1cccc(OC(C)=O)c1", "product": "C=CCNC(=O)c1[c]ccc(OC(C)=O)c1 + [H]", "bond_dissociation_enthalpy_kj_per_mol": 466}
{"substituent": "acetamido", "molecule": "CC(=O)NCNC(=O)c1cccc(OC(C)=O)c1", "product": "CC(=O)NCNC(=O)c1[c]ccc(OC(C)=O)c1 + [H]", "bond_dissociation_enthalpy_kj_per_mol": 467}
{"substituent": "ethynyl", "molecule": "C#CCNC(=O)c1cccc(OC(C)=O)c1", "product": "C#CCNC(=O)c1[c]ccc(OC(C)=O)c1 + [H]", "bond_dissociation_enthalpy_kj_per_mol": 469}
{"substituent": "ethyl", "molecule": "CCCNC(=O)c1cccc(OC(C)=O)c1", "product": "CCCNC(=O)c1[c]ccc(OC(C)=O)c1 + [H]", "bond_dissociation_enthalpy_kj_per_mol": 468}
{"substituent": "carboxy", "molecule": "CC(=O)Oc1cccc(C(=O)NCC(=O)O)c1", "product": "CC(=O)Oc1cc[c]c(C(=O)NCC(=O)O)c1 + [H]", "bond_dissociation_enthalpy_kj_per_mol": 468}
{"substituent": "hydroxy", "molecule": "CC(=O)Oc1cccc(C(=O)NCO)c1", "product": "CC(=O)Oc1cc[c]c(C(=O)NCO)c1 + [H]", "bond_dissociation_enthalpy_kj_per_mol": 470}
{"substituent": "methoxycarbonyl", "molecule": "COC(=O)CNC(=O)c1cccc(OC(C)=O)c1", "product": "COC(=O)CNC(=O)c1[c]ccc(OC(C)=O)c1 + [H]", "bond_dissociation_enthalpy_kj_per_mol": 468}
{"substituent": "aminomethyl", "molecule": "CC(=O)Oc1cccc(C(=O)NCCN)c1", "product": "CC(=O)Oc1cc[c]c(C(=O)NCCN)c1 + [H]", "bond_dissociation_enthalpy_kj_per_mol": 468}

{"substituent": "carboxy", "molecule": "O=C(O)c1ccc2c(C(F)(F)F)c[nH]c2c1", "product": "O=C(O)c1[c]cc2c(C(F)(F)F)c[nH]c2c1 + [H]", "bond_dissociation_enthalpy_kj_per_mol": 479}
{"substituent": "methoxy", "molecule": "COc1ccc2c(C(F)(F)F)c[nH]c2c1", "product": "COc1[c]cc2c(C(F)(F)F)c[nH]c2c1 + [H]", "bond_dissociation_enthalpy_kj_per_mol": 475}
{"substituent": "bromo", "molecule": "FC(F)(F)c1c[nH]c2cc(Br)ccc12", "product": "FC(F)(F)c1c[nH]c2cc(Br)[c]cc12 + [H]", "bond_dissociation_enthalpy_kj_per_mol": 479}
{"substituent": "H", "molecule": "FC(F)(F)c1c[nH]c2ccccc12", "product": "FC(F)(F)c1c[nH]c2cc[c]cc12 + [H]", "bond_dissociation_enthalpy_kj_per_mol": 474}
{"substituent": "acetamido", "molecule": "CC(=O)Nc1ccc2c(C(F)(F)F)c[nH]c2c1", "product": "CC(=O)Nc1[c]cc2c(C(F)(F)F)c[nH]c2c1 + [H]", "bond_dissociation_enthalpy_kj_per_mol": 475}
{"substituent": "acetoxy", "molecule": "CC(=O)Oc1ccc2c(C(F)(F)F)c[nH]c2c1", "product": "CC(=O)Oc1[c]cc2c(C(F)(F)F)c[nH]c2c1 + [H]", "bond_dissociation_enthalpy_kj_per_mol": 482}
{"substituent": "nitro", "molecule": "O=[N+]([O-])c1ccc2c(C(F)(F)F)c[nH]c2c1", "product": "O=[N+]([O-])c1[c]cc2c(C(F)(F)F)c[nH]c2c1 + [H]", "bond_dissociation_enthalpy_kj_per_mol": 485}
{"substituent": "hydroxymethyl", "molecule": "OCc1ccc2c(C(F)(F)F)c[nH]c2c1", "product": "OCc1[c]cc2c(C(F)(F)F)c[nH]c2c1 + [H]", "bond_dissociation_enthalpy_kj_per_mol": 474}
{"substituent": "trifluoromethyl", "molecule": "FC(F)(F)c1ccc2c(C(F)(F)F)c[nH]c2c1", "product": "FC(F)(F)c1[c]cc2c(C(F)(F)F)c[nH]c2c1 + [H]", "bond_dissociation_enthalpy_kj_per_mol": 479}
{"substituent": "formyl", "molecule": "O=Cc1ccc2c(C(F)(F)F)c[nH]c2c1", "product": "O=Cc1[c]cc2c(C(F)(F)F)c[nH]c2c1 + [H]", "bond_dissociation_enthalpy_kj_per_mol": 477}
{"substituent": "mercapto", "molecule": "FC(F)(F)c1c[nH]c2cc(S)ccc12", "product": "FC(F)(F)c1c[nH]c2cc(S)[c]cc12 + [H]", "bond_dissociation_enthalpy_kj_per_mol": 474}
{"substituent": "cyano", "molecule": "N#Cc1ccc2c(C(F)(F)F)c[nH]c2c1", "product": "N#Cc1[c]cc2c(C(F)(F)F)c[nH]c2c1 + [H]", "bond_dissociation_enthalpy_kj_per_mol": 482}